## Proton affinities, calculated (gas phase, 298.15 K, ±2 kJ/mol)

### NNC1CCCC1Oc1c[nH]c(S)n1

ion formed,atom,proton affinity (kJ/mol)
NNC1CCCC1Oc1c[nH]c(S)[nH+]1,N,1003.6
N[NH2+]C1CCCC1Oc1c[nH]c(S)n1,N,1000.1
[NH3+]NC1CCCC1Oc1c[nH]c(S)n1,N,992.3
NNC1CCCC1Oc1c[nH]c([SH2+])n1,S,774.4

### NNC1CCCCC1CC(=O)c1ccccc1

ion formed,atom,proton affinity (kJ/mol)
N[NH2+]C1CCCCC1CC(=O)c1ccccc1,N,994.3
[NH3+]NC1CCCCC1CC(=O)c1ccccc1,N,981.3

### NNC1CCCCC1O

ion formed,atom,proton affinity (kJ/mol)
N[NH2+]C1CCCCC1O,N,944.1
[NH3+]NC1CCCCC1O,N,943.3

### NNC1CCCCCN1

ion formed,atom,proton affinity (kJ/mol)
NNC1CCCCC[NH2+]1,N,992.0
N[NH2+]C1CCCCCN1,N,958.4
[NH3+]NC1CCCCCN1,N,953.7

### NNC1CCCCCO1

ion formed,atom,proton affinity (kJ/mol)
N[NH2+]C1CCCCCO1,N,921.4
[NH3+]NC1CCCCCO1,N,912.5

### NNC1CCCCS1

ion formed,atom,proton affinity (kJ/mol)
N[NH2+]C1CCCCS1,N,921.5
[NH3+]NC1CCCCS1,N,916.5
NNC1CCCC[SH+]1,S,884.2

### NNC1CCCNC1

ion formed,atom,proton affinity (kJ/mol)
NNC1CCC[NH2+]C1,N,985.6
N[NH2+]C1CCCNC1,N,959.3
[NH3+]NC1CCCNC1,N,918.3